Computed conformers of CP(C)C1=CCC[C@H]1CCl (isolated molecules, atoms numbered as in the SMILES, hydrogens last, machine-learned potential, ±0.4 kJ/mol):

| conformer | shape | energy above the lowest (kJ/mol) |
| --- | --- | --- |
| 1 | C1-P2-C4-C5 15°; C7-C8-C9-Cl10 -70° | 0.00 |
| 2 | C1-P2-C4-C5 117°; C7-C8-C9-Cl10 -64° | 2.07 |
| 3 | C1-P2-C4-C5 111°; C7-C8-C9-Cl10 -162° | 7.23 |
| 4 | C1-P2-C4-C5 133°; C7-C8-C9-Cl10 -174° | 8.96 |
| 5 | C1-P2-C4-C5 -130°; C7-C8-C9-Cl10 -153° | 15.91 |